Tautomers (calculated, gas phase, 298.15 K, ±0.02 eV)

tautomer A	tautomer B	ΔH (A to B) (eV)	ΔG (A to B) (eV)	B at equilibrium (%)
CSCNC(=O)CNC(C)=O	CSCN=C(O)CNC(C)=O	0.591	0.600	<1
CSCNC(=O)CNC(C)=O	C=C(O)NCC(=O)NCSC	1.145	1.163	<1
CSCNC(=O)CNC(C)=O	CSCN=C(O)CN=C(C)O	1.213	1.195	<1
CSCNC(=O)CNC(C)=O	CSCNC(O)=CN=C(C)O	1.391	1.383	<1
CC(=O)NCNC(=O)CCN	CC(O)=NCNC(=O)CCN	0.609	0.623	<1
CC(=O)NCNC(=O)CCN	C=C(O)NCNC(=O)CCN	1.117	1.171	<1
CC(=O)NCNC(=O)CCN	CC(=O)NCNC(O)=CCN	0.945	0.955	<1
CC(=O)NCNC(=O)CCN	C=C(O)NCNC(O)=CCN	2.101	2.160	<1
COCCOC(=O)CBr	COCCOC(O)=CBr	0.983	0.989	<1